# Computed conformers (isolated molecules, atoms numbered as in the SMILES, hydrogens last, ±0.4 kJ/mol)

## CC(=O)Nc1cnccc1O[C@H](N)F

conformer: shape | energy above the lowest (kJ/mol)
- 1: C1-C2-N4-C5 177°; C2-N4-C5-C6 1°; C9-C10-O11-C12 -16°; C10-O11-C12-N13 -165°; O11-C12-N13-H23 -61° | 0.0
- 2: C1-C2-N4-C5 178°; C2-N4-C5-C6 3°; C9-C10-O11-C12 20°; C10-O11-C12-N13 -84°; O11-C12-N13-H23 -54° | 3.4
- 3: C1-C2-N4-C5 -179°; C2-N4-C5-C6 1°; C9-C10-O11-C12 -15°; C10-O11-C12-N13 -166°; O11-C12-N13-H23 70° | 5.2
- 4: C1-C2-N4-C5 -176°; C2-N4-C5-C6 7°; C9-C10-O11-C12 80°; C10-O11-C12-N13 -158°; O11-C12-N13-H23 -49° | 6.4

## C[C@H]1CSC[C@@H](Oc2cncnc2)C1

- 1: C5-C6-O7-C8 -78°; C6-O7-C8-C9 179°; C1 on C2 equatorial; O7 on C6 equatorial | 0.0
- 2: C5-C6-O7-C8 -160°; C6-O7-C8-C9 -179°; C1 on C2 equatorial; O7 on C6 equatorial | 1.2
- 3: C5-C6-O7-C8 -66°; C6-O7-C8-C9 166° | 24.2
- 4: C5-C6-O7-C8 -75°; C6-O7-C8-C9 -1° | 25.2
- 5: C5-C6-O7-C8 -160°; C6-O7-C8-C9 -1° | 25.6

## O=C(O)/C=C/C=N/c1ccncc1

- 1: O1-C2-O3-H14 0°; O1-C2-C4-C5 0°; C4-C5-C6-N7 180°; C6-N7-C8-C9 -92° | 0.0
- 2: O1-C2-O3-H14 0°; O1-C2-C4-C5 180°; C4-C5-C6-N7 180°; C6-N7-C8-C9 92° | 0.6
- 3: O1-C2-O3-H14 0°; O1-C2-C4-C5 0°; C4-C5-C6-N7 1°; C6-N7-C8-C9 -94° | 8.6
- 4: O1-C2-O3-H14 0°; O1-C2-C4-C5 180°; C4-C5-C6-N7 0°; C6-N7-C8-C9 -91° | 10.5
- 5: O1-C2-O3-H14 180°; O1-C2-C4-C5 1°; C4-C5-C6-N7 180°; C6-N7-C8-C9 -92° | 24.4

## O=C(O)/C=C\C=N/c1ccncc1

- 1: O1-C2-O3-H14 0°; O1-C2-C4-C5 0°; C4-C5-C6-N7 -175°; C6-N7-C8-C9 -110° | 0.0
- 2: O1-C2-O3-H14 0°; O1-C2-C4-C5 5°; C4-C5-C6-N7 -173°; C6-N7-C8-C9 -114° | 0.0
- 3: O1-C2-O3-H14 0°; O1-C2-C4-C5 0°; C4-C5-C6-N7 -180°; C6-N7-C8-C9 -93° | 0.0
- 4: O1-C2-O3-H14 0°; O1-C2-C4-C5 -176°; C4-C5-C6-N7 -180°; C6-N7-C8-C9 -94° | 5.5

## COc1ccc(COC(=O)O)cc1

- 1: C1-O2-C3-C4 1°; C5-C6-C7-O8 100°; C6-C7-O8-C9 -83°; C7-O8-C9-O10 -4°; O8-C9-O11-H21 179° | 0.0
- 2: C1-O2-C3-C4 1°; C5-C6-C7-O8 -78°; C6-C7-O8-C9 -82°; C7-O8-C9-O10 -4°; O8-C9-O11-H21 180° | 0.6
- 3: C1-O2-C3-C4 0°; C5-C6-C7-O8 99°; C6-C7-O8-C9 176°; C7-O8-C9-O10 0°; O8-C9-O11-H21 180° | 3.8
- 4: C1-O2-C3-C4 -180°; C5-C6-C7-O8 -102°; C6-C7-O8-C9 -179°; C7-O8-C9-O10 0°; O8-C9-O11-H21 180° | 4.2
- 5: C1-O2-C3-C4 -180°; C5-C6-C7-O8 -88°; C6-C7-O8-C9 -86°; C7-O8-C9-O10 -4°; O8-C9-O11-H21 -1° | 4.6

## NCC(=O)/C=C/[C@H](O)C(F)(F)F

- 1: H13-N1-C2-C3 -59°; N1-C2-C3-O4 0°; C2-C3-C5-C6 -179°; C5-C6-C7-O8 -1°; C6-C7-O8-H20 177° | 0.0
- 2: H13-N1-C2-C3 -24°; N1-C2-C3-O4 10°; C2-C3-C5-C6 -177°; C5-C6-C7-O8 -1°; C6-C7-O8-H20 176° | 2.5
- 3: H13-N1-C2-C3 59°; N1-C2-C3-O4 1°; C2-C3-C5-C6 3°; C5-C6-C7-O8 -131°; C6-C7-O8-H20 -180° | 4.1
- 4: H13-N1-C2-C3 62°; N1-C2-C3-O4 2°; C2-C3-C5-C6 180°; C5-C6-C7-O8 -136°; C6-C7-O8-H20 -179° | 5.5
- 5: H13-N1-C2-C3 62°; N1-C2-C3-O4 1°; C2-C3-C5-C6 179°; C5-C6-C7-O8 -118°; C6-C7-O8-H20 -56° | 6.4